Proton affinities of CCCS(=O)(=O)NCN(C)C, calculated (isolated molecules, 298.15 K, ±2 kJ/mol)

ion formed	atom	proton affinity (kJ/mol)
CCCS(=O)(=O)NC[NH+](C)C	N	969